**Conformers, calculated (isolated molecules, atoms numbered as in the SMILES, hydrogens last, ±0.004 eV)**

**COC(=O)[C@H]1CC[C@@H](Cc2ccccc2)C1=O**

conformer: shape | ΔE (eV)
- 1: C1-O2-C3-O4 -2°; O2-C3-C5-C6 173°; C7-C8-C9-C10 60°; C8-C9-C10-C11 87° | 0.000
- 2: C1-O2-C3-O4 2°; O2-C3-C5-C6 -58°; C7-C8-C9-C10 57°; C8-C9-C10-C11 -90° | 0.023
- 3: C1-O2-C3-O4 -3°; O2-C3-C5-C6 146°; C7-C8-C9-C10 -67°; C8-C9-C10-C11 104° | 0.047
- 4: C1-O2-C3-O4 -1°; O2-C3-C5-C6 113°; C7-C8-C9-C10 -63°; C8-C9-C10-C11 -77° | 0.059

**C=C[C@H](O/C=C/C1CC1)OC(F)(F)F**

- 1: C1-C2-C3-O4 -128°; C2-C3-O4-C5 171°; C3-O4-C5-C6 179°; C5-C6-C7-C8 -97°; C2-C3-O10-C11 -107° | 0.000
- 2: C1-C2-C3-O4 -16°; C2-C3-O4-C5 -64°; C3-O4-C5-C6 174°; C5-C6-C7-C8 99°; C2-C3-O10-C11 -154° | 0.000
- 3: C1-C2-C3-O4 -8°; C2-C3-O4-C5 168°; C3-O4-C5-C6 -179°; C5-C6-C7-C8 -98°; C2-C3-O10-C11 -106° | 0.008
- 4: C1-C2-C3-O4 -124°; C2-C3-O4-C5 164°; C3-O4-C5-C6 5°; C5-C6-C7-C8 -101°; C2-C3-O10-C11 -87° | 0.012
- 5: C1-C2-C3-O4 -6°; C2-C3-O4-C5 163°; C3-O4-C5-C6 9°; C5-C6-C7-C8 27°; C2-C3-O10-C11 49° | 0.035

**C=C[C@H](O/C=C\C1CC1)OC(F)(F)F**

- 1: C1-C2-C3-O4 134°; C2-C3-O4-C5 -60°; C3-O4-C5-C6 -160°; C5-C6-C7-C8 -143°; C2-C3-O10-C11 -159° | 0.000
- 2: C1-C2-C3-O4 -129°; C2-C3-O4-C5 170°; C3-O4-C5-C6 -174°; C5-C6-C7-C8 -147°; C2-C3-O10-C11 -107° | 0.004
- 3: C1-C2-C3-O4 -115°; C2-C3-O4-C5 -59°; C3-O4-C5-C6 154°; C5-C6-C7-C8 -149°; C2-C3-O10-C11 -154° | 0.035
- 4: C1-C2-C3-O4 -5°; C2-C3-O4-C5 170°; C3-O4-C5-C6 -173°; C5-C6-C7-C8 -32°; C2-C3-O10-C11 -106° | 0.066
- 5: C1-C2-C3-O4 -8°; C2-C3-O4-C5 166°; C3-O4-C5-C6 168°; C5-C6-C7-C8 -114°; C2-C3-O10-C11 -110° | 0.075